Computed geometry and vibrations (isolated molecules, Å, at the energy minimum):

COCC(=O)N(C)CCC(C)=O, C8H15NO3

Vibrational wavenumbers, cm⁻¹: 29, 36, 65, 73, 112, 118, 135, 140, 180, 194, 215, 257, 309, 349, 399, 419, 449, 465, 497, 578, 620, 706, 745, 774, 852, 944, 952, 962, 1014, 1034, 1065, 1089, 1144, 1161, 1183, 1186, 1203, 1223, 1240, 1262, 1311, 1338, 1380, 1389, 1403, 1412, 1453, 1458, 1469, 1473, 1480, 1485, 1489, 1499, 1500, 1511, 1523, 1546, 1703, 1770, 3003, 3028, 3034, 3043, 3043, 3063, 3065, 3096, 3106, 3113, 3120, 3128, 3147, 3164, 3190
Zero-point energy: 144.8 kcal/mol
Entropy at 298.15 K (vibrations below 60 cm^-1 counted as 60): 500.3 J/(mol K)
Rotational constants (GHz): 1.246, 0.632, 0.579

27
COCC(=O)N(C)CCC(C)=O C8H15NO3
H 2.5759 1.3687 -1.1274
H 2.3309 -2.2240 -2.3300
C -1.8481 0.9438 -0.8200
C -1.0990 -1.9702 1.6045
H 3.5276 -1.0602 -1.7000
H 0.7778 2.6216 -0.0882
H 2.4847 -1.9176 -0.5821
O -2.1288 -1.0116 1.4704
C 0.5056 1.7352 -0.6607
H -0.2051 -1.6762 1.0465
C -1.7585 0.2369 2.0102
H 1.9855 0.4664 0.2458
H 0.1921 2.0360 -1.6580
C 1.7103 0.8150 -0.7502
O 0.5648 -0.4283 -2.4366
C -0.5678 0.8916 1.3108
H -2.5735 0.3377 -0.2922
H -2.6370 0.8781 1.9436
O 0.4252 1.2023 1.9623
H -2.2780 1.9234 -1.0410
N -0.6377 1.0896 -0.0258
H -1.5966 0.4476 -1.7541
C 2.5245 -1.4686 -1.5753
H -1.4807 -2.9032 1.2014
C 1.4999 -0.3686 -1.6663
H -0.8274 -2.1069 2.6545
H -1.4665 0.1415 3.0580

COCC(=O)N(C)CN(C)C, C7H16N2O2

Vibrational wavenumbers, cm⁻¹: 57, 77, 83, 97, 102, 129, 162, 190, 237, 252, 273, 299, 318, 372, 386, 400, 425, 458, 511, 596, 740, 801, 876, 956, 993, 1027, 1052, 1062, 1073, 1126, 1135, 1153, 1164, 1185, 1207, 1226, 1245, 1307, 1312, 1317, 1339, 1380, 1426, 1437, 1442, 1475, 1481, 1482, 1492, 1496, 1500, 1503, 1505, 1510, 1510, 1516, 1521, 1525, 1717, 2947, 2970, 3006, 3007, 3035, 3045, 3062, 3068, 3078, 3089, 3105, 3126, 3127, 3136, 3145, 3171
Zero-point energy: 149.7 kcal/mol
Entropy at 298.15 K (vibrations below 60 cm^-1 counted as 60): 476.7 J/(mol K)
Rotational constants (GHz): 1.407, 0.856, 0.639

27
COCC(=O)N(C)CN(C)C C7H16N2O2
C 0.2666 -1.4245 1.8479
H -2.5456 1.3604 0.9441
H -0.1355 0.2340 -2.9659
H 1.5378 1.9293 -2.8666
H -1.3815 2.4659 1.6722
H -1.4808 -2.1638 0.0760
C -0.7632 -0.2975 1.7699
N -0.5732 0.6959 0.8598
C 1.7080 1.7141 -1.8138
O 0.5256 -2.0554 0.6149
C 0.6830 0.9564 0.1893
H 1.9946 2.6391 -1.3157
C -1.5480 1.7751 0.8431
H -0.3394 -3.2025 -0.8059
H 1.2185 -1.0420 2.2154
C 0.0639 -0.0113 -1.9243
H -0.8515 -0.3906 -1.4761
O -1.7363 -0.3184 2.5101
H 2.5460 1.0041 -1.7410
C -0.5935 -2.7960 0.1684
H 1.3614 0.1187 0.3703
N 0.4862 1.1931 -1.2284
H 0.8242 -0.8033 -1.8833
H -0.1312 -2.1320 2.5781
H -1.4500 2.2991 -0.1024
H -0.8177 -3.6127 0.8593
H 1.1315 1.8647 0.6045

COCC(=O)N(C)CSC, C6H13NO2S

Vibrational wavenumbers, cm⁻¹: 47, 52, 77, 87, 116, 124, 154, 173, 196, 226, 266, 315, 393, 408, 449, 502, 568, 703, 714, 758, 775, 881, 957, 977, 995, 1035, 1042, 1137, 1155, 1172, 1186, 1223, 1240, 1301, 1314, 1340, 1365, 1380, 1450, 1453, 1472, 1477, 1483, 1487, 1498, 1502, 1506, 1514, 1538, 1712, 3006, 3037, 3043, 3053, 3062, 3067, 3101, 3103, 3146, 3148, 3150, 3154, 3189
Zero-point energy: 121.7 kcal/mol
Entropy at 298.15 K (vibrations below 60 cm^-1 counted as 60): 470.8 J/(mol K)
Rotational constants (GHz): 2.322, 0.624, 0.563

23
COCC(=O)N(C)CSC C6H13NO2S
H -0.4931 -1.0891 2.4643
S 2.1225 0.8863 -2.1502
H -1.6741 -0.2064 -1.7987
O 0.8660 0.6604 1.4617
C -0.7458 -0.6832 -1.4811
N -0.0086 0.1785 -0.5751
C 0.1362 -0.0285 0.7614
C -0.6748 -1.1601 1.3899
H -2.5340 0.0507 2.7507
H 2.7873 -0.5229 -0.3084
H -0.0201 1.8031 -1.8697
H 0.9399 1.9972 -0.3812
H -0.3136 -2.1256 1.0360
C -2.6583 0.0400 1.6648
C 3.2067 0.3401 -0.8189
C 0.6600 1.3106 -1.1742
H 3.3692 1.1413 -0.1033
H -3.7148 -0.0075 1.4204
H -0.9933 -1.6244 -1.0078
H 4.1505 0.0604 -1.2807
H -0.1235 -0.8750 -2.3547
O -2.0514 -1.1061 1.0995
H -2.2329 0.9604 1.2554

COCC(=O)N(C)Cc1ccc(Cl)cc1, C11H14ClNO2

Vibrational wavenumbers, cm⁻¹: 18, 36, 55, 63, 85, 104, 121, 150, 194, 196, 260, 262, 310, 332, 376, 416, 422, 425, 436, 482, 541, 588, 642, 668, 714, 742, 777, 822, 847, 866, 944, 952, 968, 996, 1018, 1036, 1042, 1118, 1120, 1136, 1155, 1169, 1187, 1197, 1218, 1231, 1239, 1300, 1309, 1323, 1347, 1380, 1385, 1439, 1460, 1476, 1481, 1484, 1494, 1502, 1506, 1514, 1530, 1543, 1621, 1646, 1707, 3006, 3031, 3045, 3062, 3068, 3089, 3108, 3139, 3149, 3174, 3190, 3191, 3211, 3212
Zero-point energy: 148.4 kcal/mol
Entropy at 298.15 K (vibrations below 60 cm^-1 counted as 60): 526.0 J/(mol K)
Rotational constants (GHz): 0.974, 0.273, 0.252

29
COCC(=O)N(C)Cc1ccc(Cl)cc1 C11H14ClNO2
H -2.0171 1.2973 2.7751
H 2.5279 -1.5248 0.8291
C 0.1793 -0.4749 -1.5642
H -1.0604 1.2103 1.2803
C -1.0100 1.3822 2.3591
C 1.0942 1.2377 -3.0137
C -0.1488 1.8511 -3.0515
H -0.4918 -2.3713 -0.8186
H -1.5880 -0.9610 3.3021
H -2.1945 1.8111 -2.4156
C 1.2484 0.0744 -2.2659
C 0.3567 -1.7019 -0.7075
C 1.7407 -0.8397 1.1452
C -1.0650 0.1579 -1.6241
N 0.4612 -1.3630 0.7073
H 2.2160 -0.4101 -2.2348
H -1.8995 -0.2677 -1.0827
C -0.6764 -1.3587 1.4488
H 1.2672 -2.2303 -0.9916
H 1.7702 -0.7374 2.2220
O -0.1264 0.4724 2.9887
H 1.9227 1.6642 -3.5591
C -0.5831 -0.8573 2.8885
H 0.1059 -1.4709 3.4679
Cl -0.3547 3.3023 -3.9735
C -1.2341 1.3200 -2.3640
O -1.7541 -1.7315 1.0013
H 1.9349 0.1409 0.7066
H -0.6213 2.3786 2.5451

COCCC(=O)N(C)COc1ccccc1, C12H17NO3

Vibrational wavenumbers, cm⁻¹: 26, 33, 47, 67, 76, 102, 116, 124, 187, 192, 215, 224, 261, 296, 351, 379, 418, 423, 456, 492, 515, 531, 586, 610, 627, 707, 745, 771, 780, 796, 850, 865, 920, 949, 986, 1000, 1015, 1022, 1036, 1042, 1060, 1080, 1088, 1109, 1154, 1165, 1169, 1171, 1190, 1201, 1218, 1243, 1253, 1276, 1282, 1312, 1336, 1363, 1365, 1412, 1419, 1447, 1479, 1482, 1488, 1491, 1497, 1501, 1508, 1523, 1528, 1535, 1542, 1639, 1649, 1706, 2987, 3000, 3027, 3050, 3064, 3082, 3090, 3118, 3141, 3143, 3157, 3179, 3187, 3200, 3204, 3208, 3210
Zero-point energy: 175.5 kcal/mol
Entropy at 298.15 K (vibrations below 60 cm^-1 counted as 60): 536.9 J/(mol K)
Rotational constants (GHz): 0.710, 0.475, 0.379

33
COCCC(=O)N(C)COc1ccccc1 C12H17NO3
O -1.2928 -1.3697 0.6019
C -1.5521 0.6967 -1.4479
H 3.8268 -1.9396 0.4061
H 0.1716 2.4331 -1.6699
H -2.9950 -0.6478 -2.1423
C -1.8014 1.5694 0.8957
H 1.0875 0.5597 -1.7380
C 3.1981 -1.0616 0.3687
H -2.7024 0.9744 0.9451
H -2.4812 -2.5076 -0.6445
C 1.6542 0.3617 -0.8402
C 1.5780 1.2029 0.2653
C -1.8025 -1.6478 -0.6824
H 3.6657 -0.4296 2.3695
C 3.1076 -0.2132 1.4694
H -1.0811 1.1567 1.5986
C 2.3008 0.9137 1.4216
H 0.4200 -2.5110 0.3869
H -0.9665 -3.3457 1.1369
O 0.8403 2.3563 0.3097
C -0.4345 -2.3925 1.0580
H -2.0354 2.5942 1.1855
C -0.1878 2.5282 -0.6502
O -1.0070 0.7516 -2.5434
C 2.4710 -0.7658 -0.7763
H -3.3291 -0.1545 -0.4800
C -2.5415 -0.4182 -1.1806
H 2.5313 -1.4148 -1.6393
H -0.9844 -1.8883 -1.3714
N -1.2574 1.5837 -0.4521
H 2.2204 1.5842 2.2654
H -0.0744 -2.0976 2.0393
H -0.5466 3.5388 -0.4650

COCCN(C)C(=O)CB(O)O, C6H14BNO4

Vibrational wavenumbers, cm⁻¹: 25, 37, 51, 71, 95, 106, 139, 158, 196, 234, 245, 295, 321, 359, 414, 435, 452, 505, 558, 586, 628, 644, 801, 822, 853, 857, 915, 944, 1023, 1036, 1061, 1105, 1144, 1150, 1155, 1173, 1180, 1189, 1214, 1249, 1279, 1286, 1354, 1399, 1416, 1424, 1427, 1452, 1458, 1466, 1482, 1500, 1500, 1512, 1514, 1527, 1540, 1672, 2990, 3000, 3030, 3034, 3042, 3057, 3073, 3086, 3127, 3133, 3142, 3165, 3529, 3856
Zero-point energy: 137.1 kcal/mol
Entropy at 298.15 K (vibrations below 60 cm^-1 counted as 60): 498.5 J/(mol K)
Rotational constants (GHz): 1.920, 0.394, 0.374

26
COCCN(C)C(=O)CB(O)O C6H14BNO4
H 2.4729 -0.3687 1.2346
H 5.1603 1.8606 0.2556
C 1.0749 -0.0139 -0.3649
C 2.1427 0.4526 0.5969
H 0.3049 -0.4320 2.1609
O 1.0651 0.3386 -1.5517
O 3.4521 1.4618 -1.3909
C 0.0133 -1.2421 1.4998
C -2.0460 -0.3837 -0.9899
O -2.7159 -0.2817 0.2492
N 0.1132 -0.8343 0.1082
O 4.4528 1.4323 0.7420
H -1.6775 0.5966 -1.3081
H -0.4069 -1.4813 -1.7939
H 1.6919 1.1775 1.2831
C -0.8826 -1.3343 -0.8271
C -3.7606 0.6628 0.1959
H -1.0240 -1.4843 1.7071
H 0.6380 -2.1123 1.7104
H -2.7281 -0.7631 -1.7604
H 2.6141 1.1674 -1.7969
H -4.2253 0.6903 1.1769
H -3.3781 1.6571 -0.0513
H -1.2420 -2.2933 -0.4555
H -4.5099 0.3807 -0.5498
B 3.4005 1.1468 -0.0804